Calculated positions (Å), displacements from the relaxed shape (Å), forces (eV/Å, ±0.009) and work on the way back, half of force times distance (eV), a distorted molecule. Atoms in the order of the SMILES, hydrogens last

# O[C@H]1[C@@H]2C=CC=C[C@H]12

atom x y z dx dy dz Fx Fy Fz work
O1 1.013 0.870 2.400 0.000 0.000 0.000 0.008 -0.009 -0.004 0.000
C2 0.771 0.306 1.146 0.000 0.000 0.000 -0.026 0.007 0.004 0.000
C3 -0.617 -0.185 0.946 0.000 0.000 0.000 0.059 0.062 -0.029 0.000
C4 -0.867 -1.379 0.135 0.000 0.000 0.000 3.287 4.952 -2.791 0.000
C5 -0.462 -1.460 -1.148 0.000 0.000 0.000 0.064 0.144 -0.008 0.000
C6 0.047 -0.297 -1.856 0.000 0.000 0.000 -0.002 -0.022 -0.007 0.000
C7 0.126 0.909 -1.261 0.000 0.000 0.000 -0.006 -0.011 -0.016 0.000
C8 -0.080 1.072 0.180 0.000 0.000 0.000 -0.005 -0.001 0.011 0.000
H9 1.655 1.574 2.289 0.000 0.000 0.000 -0.001 0.007 -0.003 0.000
H10 1.571 -0.294 0.728 0.000 0.000 0.000 0.002 0.000 0.005 0.000
H11 -1.274 0.008 1.783 0.000 0.000 0.000 0.011 -0.004 -0.018 0.000
H12 -1.343 -2.098 0.533 0.065 0.099 -0.055 -3.390 -5.114 2.846 0.442
H13 -0.630 -2.369 -1.707 0.000 0.000 0.000 -0.009 -0.015 0.000 0.000
H14 0.243 -0.386 -2.915 0.000 0.000 0.000 0.004 0.006 -0.007 0.000
H15 0.330 1.794 -1.850 0.000 0.000 0.000 -0.001 -0.011 0.011 0.000
H16 -0.418 2.033 0.541 0.000 0.000 0.000 0.004 0.007 0.004 0.000

Sum of the work: 0.442 eV. Energy above the relaxed shape: 0.390 eV